# Effects of one substituent, computed (isolated molecules, 298.15 K, from a machine-learned potential, ±2 kJ/mol)

## Addition of bromine to the C=C bond with BrBr

{"substituent": "methylsulfonyl", "molecule": "CS(=O)(=O)C1=CC1N", "product": "CS(=O)(=O)C1(Br)C(N)C1Br", "reaction_enthalpy_kj_per_mol": -203.0}
{"substituent": "methoxymethyl", "molecule": "COCC1=CC1N", "product": "COCC1(Br)C(N)C1Br", "reaction_enthalpy_kj_per_mol": -194.9}
{"substituent": "H", "molecule": "NC1C=C1", "product": "NC1C(Br)C1Br", "reaction_enthalpy_kj_per_mol": -194.4}
{"substituent": "cyclobutyl", "molecule": "NC1C=C1C1CCC1", "product": "NC1C(Br)C1(Br)C1CCC1", "reaction_enthalpy_kj_per_mol": -193.5}
{"substituent": "propynyl", "molecule": "CC#CC1=CC1N", "product": "CC#CC1(Br)C(N)C1Br", "reaction_enthalpy_kj_per_mol": -174.2}
{"substituent": "4-(trifluoromethyl)phenyl", "molecule": "NC1C=C1c1ccc(C(F)(F)F)cc1", "product": "NC1C(Br)C1(Br)c1ccc(C(F)(F)F)cc1", "reaction_enthalpy_kj_per_mol": -174.2}
{"substituent": "2-thienyl", "molecule": "NC1C=C1c1cccs1", "product": "NC1C(Br)C1(Br)c1cccs1", "reaction_enthalpy_kj_per_mol": -171.9}

## Bond dissociation enthalpy

{"substituent": "2-furyl", "molecule": "N#CNC(C(=O)O)c1ccco1", "product": "N#CNC(C([O])=O)c1ccco1 + [H]", "bond_dissociation_enthalpy_kj_per_mol": 470.7}
{"substituent": "4-fluorophenyl", "molecule": "N#CNC(C(=O)O)c1ccc(F)cc1", "product": "N#CNC(C([O])=O)c1ccc(F)cc1 + [H]", "bond_dissociation_enthalpy_kj_per_mol": 471.2}
{"substituent": "H", "molecule": "N#CNCC(=O)O", "product": "N#CNCC([O])=O + [H]", "bond_dissociation_enthalpy_kj_per_mol": 471.4}
{"substituent": "4-cyanophenyl", "molecule": "N#CNC(C(=O)O)c1ccc(C#N)cc1", "product": "N#CNC(C([O])=O)c1ccc(C#N)cc1 + [H]", "bond_dissociation_enthalpy_kj_per_mol": 473.1}
{"substituent": "aminomethyl", "molecule": "N#CNC(CN)C(=O)O", "product": "N#CNC(CN)C([O])=O + [H]", "bond_dissociation_enthalpy_kj_per_mol": 473.5}
{"substituent": "trifluoromethoxy", "molecule": "N#CNC(OC(F)(F)F)C(=O)O", "product": "N#CNC(OC(F)(F)F)C([O])=O + [H]", "bond_dissociation_enthalpy_kj_per_mol": 475.9}

{"substituent": "vinyl", "molecule": "C=CCCOC(F)(F)F", "product": "[CH2]C=C + [CH2]OC(F)(F)F", "bond_dissociation_enthalpy_kj_per_mol": 319.7}
{"substituent": "carboxy", "molecule": "O=C(O)CCOC(F)(F)F", "product": "[CH2]C(=O)O + [CH2]OC(F)(F)F", "bond_dissociation_enthalpy_kj_per_mol": 362.8}
{"substituent": "trimethylsilyl", "molecule": "C[Si](C)(C)CCOC(F)(F)F", "product": "[CH2][Si](C)(C)C + [CH2]OC(F)(F)F", "bond_dissociation_enthalpy_kj_per_mol": 373.5}
{"substituent": "bromo", "molecule": "FC(F)(F)OCCBr", "product": "[CH2]OC(F)(F)F + [CH2]Br", "bond_dissociation_enthalpy_kj_per_mol": 374.3}
{"substituent": "acetoxy", "molecule": "CC(=O)OCCOC(F)(F)F", "product": "[CH2]OC(C)=O + [CH2]OC(F)(F)F", "bond_dissociation_enthalpy_kj_per_mol": 375.7}
{"substituent": "methyl", "molecule": "CCCOC(F)(F)F", "product": "[CH2]C + [CH2]OC(F)(F)F", "bond_dissociation_enthalpy_kj_per_mol": 380.9}
{"substituent": "H", "molecule": "CCOC(F)(F)F", "product": "[CH3] + [CH2]OC(F)(F)F", "bond_dissociation_enthalpy_kj_per_mol": 385.0}